# Conformers, calculated (isolated molecules, atoms numbered as in the SMILES, hydrogens last, from a machine-learned potential, ±0.4 kJ/mol)

## O/C=C/c1ccc(Cl)cc1

conformer	shape	relative energy (kJ/mol)
1	H11-O1-C2-C3 1°; C2-C3-C4-C5 -162°	0.0
2	H11-O1-C2-C3 176°; C2-C3-C4-C5 -21°	4.1

## O/C=C\c1ccc(Cl)cc1

conformer	shape	relative energy (kJ/mol)
1	H11-O1-C2-C3 -6°; C2-C3-C4-C5 139°	0.0
2	H11-O1-C2-C3 179°; C2-C3-C4-C5 -179°	1.4

## COc1cscc1C(C)(C)C

conformer	shape	relative energy (kJ/mol)
1	C1-O2-C3-C4 0°; C6-C7-C8-C9 0°	0.0
2	C1-O2-C3-C4 0°; C6-C7-C8-C9 -180°	16.3

## CC(=O)O[C@H](CCC#N)c1ccc(C)cc1

conformer	shape	relative energy (kJ/mol)
1	C1-C2-O4-C5 176°; C2-O4-C5-C6 -76°; O4-C5-C6-C7 -59°; C5-C6-C7-C8 71°; O4-C5-C10-C11 24°	0.0
2	C1-C2-O4-C5 -176°; C2-O4-C5-C6 -160°; O4-C5-C6-C7 -178°; C5-C6-C7-C8 -59°; O4-C5-C10-C11 -132°	1.4
3	C1-C2-O4-C5 180°; C2-O4-C5-C6 -100°; O4-C5-C6-C7 63°; C5-C6-C7-C8 -77°; O4-C5-C10-C11 44°	1.5
4	C1-C2-O4-C5 -176°; C2-O4-C5-C6 -162°; O4-C5-C6-C7 61°; C5-C6-C7-C8 63°; O4-C5-C10-C11 50°	2.5
5	C1-C2-O4-C5 -176°; C2-O4-C5-C6 -157°; O4-C5-C6-C7 62°; C5-C6-C7-C8 180°; O4-C5-C10-C11 -124°	3.4

## C=C(C)[C@H]1CCC=C[C@H]1C(F)(F)F

conformer	shape	relative energy (kJ/mol)
1	C1-C2-C4-C5 -15°; C8-C9-C10-F11 -165°	0.0
2	C1-C2-C4-C5 142°; C8-C9-C10-F11 69°	4.3
3	C1-C2-C4-C5 -85°; C8-C9-C10-F11 -69°	6.4

## COCSCSC

conformer	shape	relative energy (kJ/mol)
1	C1-O2-C3-S4 -71°; O2-C3-S4-C5 -63°; C3-S4-C5-S6 -55°; S4-C5-S6-C7 106°	0.0
2	C1-O2-C3-S4 -176°; O2-C3-S4-C5 66°; C3-S4-C5-S6 65°; S4-C5-S6-C7 65°	0.2
3	C1-O2-C3-S4 71°; O2-C3-S4-C5 66°; C3-S4-C5-S6 -157°; S4-C5-S6-C7 71°	0.9
4	C1-O2-C3-S4 -71°; O2-C3-S4-C5 -65°; C3-S4-C5-S6 -171°; S4-C5-S6-C7 70°	1.4
5	C1-O2-C3-S4 68°; O2-C3-S4-C5 58°; C3-S4-C5-S6 -100°; S4-C5-S6-C7 180°	7.7